Vibrations of C=CC/C=C/C=C\C=C/S(C)(=O)=O, C10H14O2S, calculated (gas phase, harmonic):

Vibrational wavenumbers, cm⁻¹: 24, 30, 46, 59, 88, 129, 163, 186, 214, 221, 234, 260, 315, 344, 364, 405, 442, 469, 513, 542, 556, 693, 699, 719, 744, 794, 818, 854, 902, 932, 943, 972, 974, 976, 996, 1020, 1024, 1030, 1047, 1134, 1149, 1173, 1222, 1252, 1270, 1295, 1321, 1338, 1350, 1357, 1374, 1385, 1453, 1457, 1460, 1465, 1480, 1598, 1656, 1690, 1696, 3019, 3053, 3057, 3141, 3142, 3152, 3154, 3164, 3164, 3173, 3182, 3206, 3211, 3237
Zero-point energy: 576 kJ/mol
Entropy at 298.15 K (vibrations below 60 cm^-1 counted as 60): 512.0 J/(mol K)
Rotational constants (GHz): 1.815, 0.220, 0.207